Calculated deprotonation enthalpy by substituent (gas phase, 298.15 K, ±0.5 kcal/mol)

substituent: molecule; product; deprotonation enthalpy (kcal/mol)
- bromo: O=C(NBr)NCCl; O=C([N-]Br)NCCl; 334.7
- methoxymethyl: COCNC(=O)NCCl; COC[N-]C(=O)NCCl; 346.6
- aminomethyl: NCNC(=O)NCCl; NC[N-]C(=O)NCCl; 347.5
- ethyl: CCNC(=O)NCCl; CC[N-]C(=O)NCCl; 350.0
- H: NC(=O)NCCl; [NH-]C(=O)NCCl; 351.5